One bond to hydrogen stretched or pressed: calculated positions (Å) and forces (eV/Å, ±0.009); atoms in the order of the SMILES, hydrogens last

| molecule | bond | relaxed length (Å) | length (Å) | force on H, away from its neighbour (eV/Å) | energy above the relaxed shape (eV) |
| --- | --- | --- | --- | --- | --- |
| C=C(C)/C=C(/O)CCF | C3–H14 | 1.091 | 1.419 | -4.388 | 0.979 |
| Cc1ccc(-c2ncccc2-c2ccco2)cc1 | C1–H19 | 1.089 | 1.196 | -2.635 | 0.157 |

C=C(C)/C=C(/O)CCF

| atom | x (Å) | y (Å) | z (Å) | Fx (eV/Å) | Fy (eV/Å) | Fz (eV/Å) |
| --- | --- | --- | --- | --- | --- | --- |
| C1 | 0.711 | -1.725 | 0.583 | 0.057 | -0.056 | 0.022 |
| C2 | 0.806 | -1.132 | -0.613 | 0.216 | 0.274 | -0.200 |
| C3 | 1.919 | -1.460 | -1.570 | 1.777 | 2.902 | -0.535 |
| C4 | -0.172 | -0.152 | -1.110 | -0.016 | -0.016 | 0.021 |
| C5 | -0.671 | 0.899 | -0.446 | -0.009 | -0.003 | -0.004 |
| O6 | -1.591 | 1.749 | -1.003 | -0.008 | -0.012 | -0.032 |
| C7 | -0.314 | 1.364 | 0.926 | -0.004 | -0.019 | -0.003 |
| C8 | -1.466 | 1.270 | 1.903 | 0.017 | 0.047 | 0.018 |
| F9 | -1.800 | -0.061 | 2.125 | -0.005 | -0.033 | 0.000 |
| H10 | -0.119 | -1.531 | 1.246 | -0.017 | -0.017 | -0.022 |
| H11 | 1.463 | -2.433 | 0.904 | 0.015 | 0.016 | 0.013 |
| H12 | 1.515 | -1.810 | -2.521 | 0.164 | 0.281 | -0.087 |
| H13 | 2.570 | -2.232 | -1.168 | 0.193 | 0.206 | -0.018 |
| H14 | 2.697 | -0.307 | -1.849 | -2.395 | -3.582 | 0.830 |
| H15 | -0.480 | -0.277 | -2.145 | 0.000 | 0.008 | -0.017 |
| H16 | -1.844 | 1.410 | -1.866 | 0.006 | 0.014 | 0.028 |
| H17 | -0.037 | 2.420 | 0.858 | 0.005 | -0.009 | 0.002 |
| H18 | 0.539 | 0.805 | 1.301 | 0.010 | 0.008 | 0.007 |
| H19 | -2.352 | 1.770 | 1.516 | -0.002 | -0.003 | -0.006 |
| H20 | -1.190 | 1.700 | 2.865 | -0.007 | -0.004 | -0.014 |

Cc1ccc(-c2ncccc2-c2ccco2)cc1

| atom | x (Å) | y (Å) | z (Å) | Fx (eV/Å) | Fy (eV/Å) | Fz (eV/Å) |
| --- | --- | --- | --- | --- | --- | --- |
| C1 | -2.458 | 3.656 | 1.513 | 0.619 | 0.577 | 2.176 |
| C2 | -1.473 | 2.684 | 0.928 | 0.030 | 0.007 | 0.083 |
| C3 | -1.873 | 1.745 | -0.025 | -0.055 | 0.031 | 0.023 |
| C4 | -0.965 | 0.854 | -0.577 | 0.032 | -0.012 | -0.004 |
| C5 | 0.376 | 0.883 | -0.195 | 0.013 | 0.016 | 0.012 |
| C6 | 1.365 | -0.043 | -0.797 | -0.028 | 0.007 | -0.001 |
| N7 | 2.452 | 0.546 | -1.313 | -0.011 | -0.001 | 0.001 |
| C8 | 3.351 | -0.208 | -1.944 | 0.012 | 0.001 | 0.006 |
| C9 | 3.215 | -1.579 | -2.107 | 0.000 | -0.017 | -0.018 |
| C10 | 2.119 | -2.200 | -1.535 | 0.005 | -0.023 | -0.004 |
| C11 | 1.175 | -1.439 | -0.841 | -0.010 | 0.001 | 0.023 |
| C12 | 0.091 | -2.127 | -0.144 | 0.024 | 0.010 | -0.022 |
| C13 | -0.629 | -1.876 | 0.986 | 0.019 | 0.008 | -0.015 |
| C14 | -1.471 | -3.011 | 1.191 | -0.025 | -0.012 | 0.023 |
| C15 | -1.203 | -3.868 | 0.176 | 0.017 | 0.000 | -0.019 |
| O16 | -0.252 | -3.352 | -0.646 | -0.009 | -0.001 | 0.017 |
| C17 | 0.789 | 1.834 | 0.737 | -0.066 | -0.016 | -0.025 |
| C18 | -0.130 | 2.713 | 1.299 | 0.028 | 0.003 | -0.007 |
| H19 | -2.152 | 3.962 | 2.628 | -0.687 | -0.659 | -2.457 |
| H20 | -2.501 | 4.569 | 0.919 | 0.033 | 0.028 | 0.095 |
| H21 | -3.460 | 3.231 | 1.538 | 0.018 | 0.020 | 0.088 |
| H22 | -2.910 | 1.710 | -0.335 | 0.014 | 0.000 | 0.006 |
| H23 | -1.296 | 0.128 | -1.307 | -0.006 | 0.005 | 0.002 |
| H24 | 4.212 | 0.314 | -2.341 | 0.011 | 0.010 | -0.004 |
| H25 | 3.960 | -2.146 | -2.647 | -0.011 | 0.012 | 0.009 |
| H26 | 1.991 | -3.271 | -1.596 | 0.005 | 0.005 | -0.002 |
| H27 | -0.564 | -0.992 | 1.593 | -0.006 | 0.007 | 0.006 |
| H28 | -2.177 | -3.167 | 1.987 | 0.001 | 0.005 | -0.006 |
| H29 | -1.585 | -4.833 | -0.098 | -0.005 | -0.011 | 0.001 |
| H30 | 1.830 | 1.878 | 1.019 | 0.040 | 0.000 | 0.008 |
| H31 | 0.202 | 3.435 | 2.034 | -0.004 | -0.005 | 0.004 |